Calculated tautomeric equilibria (gas phase, 298.15 K, ±0.5 kcal/mol):

| tautomer A | tautomer B | ΔH (A to B) (kcal/mol) | ΔG (A to B) (kcal/mol) | B at equilibrium (%) |
| --- | --- | --- | --- | --- |
| C=C(O)CC#CCC#CC | CC#CCC#CCC(C)=O | -11.4 | -12.0 | >99 |
| CC#CCC#CC=C(C)O | CC#CCC#CCC(C)=O | -2.6 | -3.2 | >99 |